**Calculated torsional energies of O=N[C@@H](Cl)CCl (gas phase, the rest relaxed at each angle, atoms numbered as in the SMILES, hydrogens last, from a machine-learned potential, ±0.1 kcal/mol)**

O1-N2-C3-Cl4 angle (degrees): torsional energy (kcal/mol)
0: 0.0
60: 2.2
120: 0.9
180: 1.7
240: 1.4
300: 2.3